Tautomers (computed, isolated molecules, 298.15 K, from a machine-learned potential, ±2 kJ/mol)

tautomer A	tautomer B	ΔH (A to B) (kJ/mol)	ΔG (A to B) (kJ/mol)	B at equilibrium (%)
NC(=Cc1cccs1)CC(=O)O	N=C(CC(=O)O)Cc1cccs1	9.1	8.0	4
N=C(C=C(O)O)Cc1cccs1	N=C(CC(=O)O)Cc1cccs1	-31.9	-35.1	>99
NC(C=C(O)O)=Cc1cccs1	N=C(CC(=O)O)Cc1cccs1	-70.0	-72.4	>99
NC(=CC(=O)O)Cc1cccs1	N=C(CC(=O)O)Cc1cccs1	35.3	33.2	<1
CN=C(O)NCN	CNC(=O)NCN	-71.4	-71.8	>99
CNC(O)=NCN	CNC(=O)NCN	-55.4	-58.8	>99
CCCCC=S	CCCC=CS	-5.8	-6.7	94
C=CC1C=C(O)C=C(C(=O)OC)C1	CCc1cc(O)cc(C(=O)OC)c1	-149.5	-149.8	>99
C=CC1=CC(C(=O)OC)C=C(O)C1	CCc1cc(O)cc(C(=O)OC)c1	-137.7	-137.8	>99
C=CC1=CC(C(=O)OC)CC(=O)C1	CCc1cc(O)cc(C(=O)OC)c1	-103.6	-102.7	>99
C=CC1=CC(O)=CC(C(=O)OC)C1	CCc1cc(O)cc(C(=O)OC)c1	-137.2	-137.4	>99